## Conformers (calculated, gas phase, atoms numbered as in the SMILES, hydrogens last, ±0.1 kcal/mol)

### O=C1O[C@@H](C2CC2)C[C@H]1F

conformer: shape, energy above the lowest (kcal/mol)
- 1: O3-C4-C5-C6 -83°, 0.00
- 2: O3-C4-C5-C6 -34°, 0.29
- 3: O3-C4-C5-C6 -80°, 0.34
- 4: O3-C4-C5-C6 35°, 1.08
- 5: O3-C4-C5-C6 91°, 1.82

### N=C(C=O)C[SiH3]

- 1: N1-C2-C3-O4 -179°; N1-C2-C5-Si6 90°, 0.00
- 2: N1-C2-C3-O4 180°; N1-C2-C5-Si6 91°, 0.88
- 3: N1-C2-C3-O4 1°; N1-C2-C5-Si6 95°, 2.41